# Calculated bond strengths of CC(C)(C)C(CN)CCc1ccccc1 (isolated molecules, 298.15 K, ±3 kJ/mol)

| bond | radicals formed | bond dissociation enthalpy (kJ/mol) |
| --- | --- | --- |
| C-H | CC(C)(C)C(CN)CCc1cc[c]cc1 + [H] (hydrogen atom) | 471.9 |
| C-H | CC(C)(C)C(CN)CCc1c[c]ccc1 + [H] (hydrogen atom) | 470.4 |
| C-H | CC(C)(C)C(CN)CCc1[c]cccc1 + [H] (hydrogen atom) | 469.8 |
| C-C | [CH2]CC(CN)C(C)(C)C + [c]1ccccc1 (phenyl radical) | 429.7 |
| C-H | [CH2]C(C)(C)C(CN)CCc1ccccc1 + [H] (hydrogen atom) | 424.0 |
| N-H | CC(C)(C)C(C[NH])CCc1ccccc1 + [H] (hydrogen atom) | 413.6 |
| C-H | CC(C)(C)C([CH]Cc1ccccc1)CN + [H] (hydrogen atom) | 401.7 |
| C-H | CC(C)(C)[C](CN)CCc1ccccc1 + [H] (hydrogen atom) | 401.4 |
| C-H | CC(C)(C)C([CH]N)CCc1ccccc1 + [H] (hydrogen atom) | 373.2 |
| C-H | CC(C)(C)C(CN)C[CH]c1ccccc1 + [H] (hydrogen atom) | 363.9 |
| C-C | CC(C)(C)[CH]CN + [CH2]Cc1ccccc1 | 360.4 |
| C-C | [CH3] (methyl radical) + C[C](C)C(CN)CCc1ccccc1 | 348.2 |
| C-N | [CH2]C(CCc1ccccc1)C(C)(C)C + [NH2] (amino radical) | 347.5 |
| C-C | C[C](C)C (tert-butyl radical) + NC[CH]CCc1ccccc1 | 342.5 |
| C-C | CC(C)(C)[CH]CCc1ccccc1 + [CH2]N | 324.6 |
| C-C | [CH2]C(CN)C(C)(C)C + [CH2]c1ccccc1 (benzyl radical) | 315.9 |